**Computed bonds broken and formed (gas phase, 298.15 K, bond dissociation enthalpies in kcal/mol, ±0.5 kcal/mol)**

C#CCNC(=O)C(N)C(C)=O + Cl → C#CCl + CNC(=O)C(N)C(C)=O: ΔH 15.5 kcal/mol
  broken: C-C in C#CCNC(=O)C(N)C(C)=O 115.2, Cl-H in Cl 103.0
  formed: C-Cl in C#CCl 109.6, C-H in CNC(=O)C(N)C(C)=O 93.1

C=CCNC=CC(F)(F)F + OO → OC=CC(F)(F)F + C=CCNO: ΔH -20.4 kcal/mol
  broken: C-N in C=CCNC=CC(F)(F)F 104.8, O-O in OO 50.1
  formed: C-O in OC=CC(F)(F)F 112.1, N-O in C=CCNO 63.2